Computed geometry of CC(=O)NC[P@@](c1nnc([N+](=O)[O-])[nH]1)[C@H](O)OC(F)(F)F, C7H9F3N5O5P (gas phase, Å, at the energy minimum)

30
CC(=O)NC[P@@](c1nnc([N+](=O)[O-])[nH]1)[C@H](O)OC(F)(F)F
C -0.89 2.27 0.14
C 2.04 -0.81 0.69
C -0.86 3.02 -1.17
H -1.15 2.33 -1.96
N -0.36 -0.42 -1.07
C 0.39 1.19 1.88
O -1.93 1.89 0.65
C 3.28 -2.78 0.37
O 2.08 -2.18 0.28
H -2.56 -1.36 1.00
O -4.13 -0.98 -2.56
N -3.79 -1.18 -1.41
H 1.48 -0.05 -0.96
O -4.50 -1.59 -0.50
C -2.41 -0.93 -1.06
H 1.29 1.42 2.45
N -1.47 -0.54 -1.86
H 1.15 2.14 0.16
C -0.68 -0.75 0.17
H -0.47 1.40 2.51
O 2.25 0.05 -0.37
H 0.12 3.43 -1.39
N 0.32 2.04 0.72
H 2.83 -0.63 1.42
P 0.42 -0.66 1.62
H -1.59 3.82 -1.13
N -1.99 -1.11 0.21
F 3.17 -4.00 -0.13
F 4.24 -2.14 -0.30
F 3.69 -2.88 1.64

Rotational constants (GHz): 0.436, 0.179, 0.149